Reaction energies (calculated, gas phase, 298.15 K, ±0.7 kcal/mol):

| reaction | ΔH (kcal/mol) | Gibbs energy of reaction (kcal/mol) |
| --- | --- | --- |
| CC#CC(=O)CC(=O)CF + [H][H] ⇌ CC=CC(=O)CC(=O)CF | -43.5 | -33.5 |
| CC#CC(=O)CC(=O)CF + CO ⇌ CC#CC(=O)CC(O)(CF)OC | -12.1 | 1.4 |
| Sc1cccc(CCCl)c1 + O[N+](=O)[O-] ⇌ O=[N+]([O-])c1c(S)cccc1CCCl + O | -26.1 | -23.6 |
| Sc1cccc(CCCl)c1 + O[N+](=O)[O-] ⇌ O=[N+]([O-])c1ccc(CCCl)cc1S + O | -27.1 | -25.0 |
| O=C(C=Cc1cc(C(F)F)nnn1)NC1CCCCC1 + Cl ⇌ O=C(NC1CCCCC1)C(Cl)Cc1cc(C(F)F)nnn1 | -11.1 | 0.4 |
| O=C(C=Cc1cc(C(F)F)nnn1)NC1CCCCC1 + O[N+](=O)[O-] ⇌ O=C(C=Cc1nnnc(C(F)F)c1[N+](=O)[O-])NC1CCCCC1 + O | -15.6 | -13.7 |
| NC(CC(=O)O)CC(F)F + C ⇌ CC(F)F + CC(N)CC(=O)O | 0.9 | -2.2 |
| NC(CC(=O)O)CC(F)F + C ⇌ CC(=O)O + CC(N)CC(F)F | 2.3 | -1.5 |
| CC(=O)Nc1c[nH]c(C=O)n1 + CN ⇌ CN=Cc1nc(NC(C)=O)c[nH]1 + O | -2.0 | -0.1 |
| CC(=O)Nc1c[nH]c(C=O)n1 + ClCl ⇌ CC(=O)Nc1nc(C=O)[nH]c1Cl + Cl | -21.1 | -20.8 |
| CCc1ccc(C#N)c(F)c1 + ClCl ⇌ CCc1cc(F)c(C#N)c(Cl)c1 + Cl | -26.9 | -26.3 |
| CCc1ccc(C#N)c(F)c1 + O ⇌ CCc1ccc(C(N)=O)c(F)c1 | -19.7 | -8.4 |
| O=C1C=CCC(c2ccccc2)C1 + Br ⇌ O=C1CC(Br)CC(c2ccccc2)C1 | -13.8 | -3.0 |
| O=C1C=CCC(c2ccccc2)C1 + CN ⇌ CN=C1C=CCC(c2ccccc2)C1 + O | -1.4 | -0.2 |
| O=[N+]([O-])c1cccc(OCO)c1 + O[N+](=O)[O-] ⇌ O=[N+]([O-])c1cccc(OCO)c1[N+](=O)[O-] + O | -17.1 | -15.5 |
| O=[N+]([O-])c1cccc(OCO)c1 + ClCl ⇌ O=[N+]([O-])c1cc(OCO)ccc1Cl + Cl | -21.9 | -21.4 |
| CC(=O)NCNC(=O)C(C)N + ClCl ⇌ CC(=O)NC(Cl)NC(=O)C(C)N + Cl | -28.7 | -27.9 |
| CSc1cc(OC(C)=O)ccn1 + ClCl ⇌ CSc1cc(OC(C)=O)c(Cl)cn1 + Cl | -27.2 | -26.6 |
| CSc1cc(OC(C)=O)ccn1 + O ⇌ CC(=O)O + CSc1cc(O)ccn1 | -3.8 | -5.0 |
| COCC(CCN)S(C)(=O)=O + C ⇌ CC(CCN)S(C)(=O)=O + COC | 6.3 | 3.7 |
| COCC(CCN)S(C)(=O)=O + ClCl ⇌ COCC(C(Cl)CN)S(C)(=O)=O + Cl | -28.5 | -28.1 |
| CC(=O)C1CN(CN)CCO1 + C ⇌ CC + NCN1CCOC(C=O)C1 | 10.3 | 9.2 |
| CC(=O)C1CN(CN)CCO1 + C ⇌ CC1CN(CN)CCO1 + CC=O | 6.8 | 4.7 |